Calculated isomers of C16H12FN (gas phase, 298.15 K, ±1.2 kJ/mol)

{"isomer": "C/C(=C/c1ccc(C#N)cc1)c1ccc(F)cc1", "enthalpy_above_the_lowest_of_these_kj_per_mol": 0}
{"isomer": "C/C(=C\\c1ccc(C#N)cc1)c1ccc(F)cc1", "enthalpy_above_the_lowest_of_these_kj_per_mol": 2}